## Computed geometry (isolated molecules, Å, at the energy minimum)

### O=C(O)[C@@H]1C[C@@H]([N+](=O)[O-])OC1=O, C5H5NO6

Rotational constants (GHz): 1.902, 0.628, 0.572

17
C5H5NO6
O 0.0752 -1.7869 1.8316
O 0.4321 -1.7176 -0.3834
H -1.3451 0.3248 -1.1693
C 0.4959 -0.7494 -1.3776
O 2.6326 -0.2552 -0.5582
O -1.1480 1.1191 2.6151
O -2.5323 0.6538 0.9105
O 2.2694 -0.0129 -2.6909
H 0.0685 1.3875 -1.3001
H -1.9933 1.2883 3.0516
N 1.9421 -0.3210 -1.5589
C -0.1691 0.3350 0.6217
C -0.3018 0.4534 -0.8879
H 0.6817 0.8816 1.0244
C -1.4245 0.7167 1.3710
C 0.1192 -1.1524 0.8322
H 0.1976 -1.1649 -2.3318

### O=C(O)[C@@H]1C[C@H]([N+](=O)[O-])OC1=O, C5H5NO6

Rotational constants (GHz): 1.432, 0.891, 0.719

17
C5H5NO6
N 0.0865 -0.7237 1.9729
O -2.2618 -0.1098 -1.2017
C -0.2429 0.6447 1.4103
H 1.7369 0.4960 0.4913
O 0.6720 -0.7462 3.0387
H 0.9114 2.0495 0.2790
C 0.7752 0.9725 0.3202
C 0.7094 -0.8278 -1.5128
O -0.0794 -1.5167 -2.3381
H -0.9848 -1.1681 -2.3097
H -0.2826 1.3153 2.2587
O -1.4994 0.5622 0.8005
O 1.8418 -1.1405 -1.2915
C -1.3518 0.2496 -0.5168
O -0.2110 -1.6793 1.2782
H 0.0899 1.1742 -1.7467
C 0.0907 0.4482 -0.9326

### O=C(O)[C@@H]1C[C@@H](c2ccccc2)OC1=O, C11H10O4

Rotational constants (GHz): 1.289, 0.358, 0.326

25
C11H10O4
H -0.3273 1.5531 -3.7268
H -0.5834 1.8018 1.4364
C 0.4202 -0.0722 1.1526
O -3.0046 0.6579 -2.7121
H 3.3126 -1.8107 0.8551
H -2.0220 -0.1411 0.0949
C -1.8288 0.8761 -2.7914
C 2.3236 -1.5535 1.2064
O -1.2497 1.2954 -3.9168
C -1.5311 0.7653 -0.2432
C -0.2105 -0.8726 2.1069
H -1.1979 -0.6080 2.4644
H -2.2582 1.5754 -0.2522
H -0.4627 -0.3610 -1.7578
H 2.1818 -3.2318 2.5346
H -0.0769 -2.6158 3.3430
C -0.8939 0.6353 -1.6155
C 0.2773 1.5928 -1.5363
H 2.2028 0.2114 -0.0087
C 0.4199 -2.0044 2.6034
C 1.6901 -2.3502 2.1498
O 0.5340 1.8995 -0.2603
O 0.9106 2.0400 -2.4584
C 1.6937 -0.4144 0.7099
C -0.3194 1.1314 0.6221

### O=C1CC[C@@H](Cl)O1, C4H5ClO2

Rotational constants (GHz): 4.242, 1.649, 1.436

12
C4H5ClO2
C -0.3317 1.1226 0.4357
H -1.0285 1.6693 1.0579
C 0.1142 -0.2315 0.9681
H -0.7339 -0.6996 1.4676
H 0.9383 -0.1448 1.6674
Cl 1.0823 2.2051 0.2032
O -0.9424 0.8708 -0.8025
C -0.4781 -0.3159 -1.3284
C 0.4456 -0.9657 -0.3219
H 0.2782 -2.0371 -0.3001
H 1.4700 -0.7788 -0.6425
O -0.8140 -0.6944 -2.4045

### O=C1CC[C@@H](S)O1, C4H6O2S

Rotational constants (GHz): 4.240, 1.636, 1.418

13
C4H6O2S
H 0.6799 1.5914 1.1445
C 0.9224 -0.4645 0.3783
H -0.3216 -2.2804 0.1599
H -0.1361 -1.3304 -1.3166
H 1.8658 -0.5510 -0.1545
C -0.2130 -1.2739 -0.2312
H 1.0820 -0.7468 1.4177
O -1.0564 0.8067 0.4577
S 0.8051 1.7186 -1.2555
H 0.0490 2.8096 -1.0915
O -2.5894 -0.7801 0.0683
C 0.3554 0.9551 0.3291
C -1.4430 -0.4544 0.0940

### O=C1O[C@@H](Br)C[C@@H]1C1CC1, C7H9BrO2

Rotational constants (GHz): 1.789, 0.530, 0.464

19
C7H9BrO2
C 0.8957 0.7066 -0.4751
C -1.4348 -2.0985 0.2378
H 1.2313 2.0048 1.2815
C -1.0989 -0.9028 -0.6352
H -0.4571 2.4647 -0.5216
C 0.5383 -1.2786 1.0300
O 1.5692 -1.2969 1.6226
C 0.5218 2.1210 -0.8232
H -1.7659 -2.9929 -0.2725
O -0.2719 -2.3937 0.9607
Br -2.8970 -1.6599 1.4778
C -0.1047 -0.1498 0.2401
H -0.5985 -1.2652 -1.5360
H 2.5686 2.0624 0.0512
H -1.9732 -0.3274 -0.9195
H -0.6497 0.4574 0.9697
H 1.5200 0.1789 -1.1847
C 1.5320 1.8483 0.2566
H 0.8749 2.5217 -1.7605